# Reaction thermochemistry, calculated (isolated molecules, 298.15 K, ±0.4 to 0.9 kcal/mol)

reaction: type | ΔH (kcal/mol)
- COC(=O)c1nc(C)cs1 + water, O -> methanol, CO + Cc1csc(C(=O)O)n1: hydrolysis of the C(=O)-O bond | 3.2
- COC(C)CCC(N)=O + chlorine, ClCl -> CC(CCC(N)=O)OCCl + hydrogen chloride, Cl: chlorination of a saturated carbon | -34.0
- N=CC=C[SiH3] + methane, C -> C=N + CC=C[SiH3]: exchange of groups with methane | 10.1
- C=C(C)C(c1ccccc1)P(C)C + nitric acid, O[N+](=O)[O-] -> C=C(C)C(c1cccc([N+](=O)[O-])c1)P(C)C + water, O: nitration of the aromatic ring with nitric acid | -31.0
- CC(CO)CCS -> CC(C=O)CCS + hydrogen, [H][H]: loss of hydrogen from the alcohol | 16.0